## Computed acidities (gas phase, 298.15 K, from a machine-learned potential, ±2 kJ/mol)

### CC(=O)c1ccc2nc(-c3ccccc3)[nH]c2c1

ion formed: atom; deprotonation enthalpy (kJ/mol)
CC(=O)c1ccc2nc(-c3ccccc3)[n-]c2c1: N; 1374
[CH2-]C(=O)c1ccc2nc(-c3ccccc3)[nH]c2c1: C; 1511

### CS(=O)(=O)c1nnn[nH]1

CS(=O)(=O)c1nnn[n-]1: N; 1315
[CH2-]S(=O)(=O)c1nnn[nH]1: C; 1441